Computed conformers (isolated molecules, atoms numbered as in the SMILES, hydrogens last, ±0.004 eV)

N#C[C@@H](N(CB(O)O)[C@H]1N[C@@H]1O)S(=O)(=O)c1ncco1

conformer,shape,energy above the lowest (eV)
1,C2-C3-N4-C5 45°; C3-N4-C5-B6 143°; N4-C5-B6-O7 20°; C5-B6-O7-H24 7°; C5-B6-O8-H25 4°; hydrogen bond O7-H···N10 1.87 Å,0.000
2,C2-C3-N4-C5 65°; C3-N4-C5-B6 -150°; N4-C5-B6-O7 27°; C5-B6-O7-H24 0°; C5-B6-O8-H25 -175°,0.070
3,C2-C3-N4-C5 28°; C3-N4-C5-B6 140°; N4-C5-B6-O7 134°; C5-B6-O7-H24 177°; C5-B6-O8-H25 -9°; hydrogen bond O8-H···O15 2.12 Å,0.107
4,C2-C3-N4-C5 63°; C3-N4-C5-B6 -159°; N4-C5-B6-O7 -9°; C5-B6-O7-H24 176°; C5-B6-O8-H25 178°,0.316
5,C2-C3-N4-C5 -162°; C3-N4-C5-B6 149°; N4-C5-B6-O7 -60°; C5-B6-O7-H24 178°; C5-B6-O8-H25 175°,0.394

N#C[C@@H](N(CB(O)O)[C@H]1N[C@H]1O)S(=O)(=O)c1ncco1

conformer,shape,energy above the lowest (eV)
1,C2-C3-N4-C5 -134°; C3-N4-C5-B6 -130°; N4-C5-B6-O7 52°; C5-B6-O7-H24 1°; C5-B6-O8-H25 -178°; hydrogen bond O7-H···O14 1.99 Å; hydrogen bond O12-H···N17 2.12 Å,0.000
2,C2-C3-N4-C5 39°; C3-N4-C5-B6 153°; N4-C5-B6-O7 7°; C5-B6-O7-H24 7°; C5-B6-O8-H25 3°; hydrogen bond O7-H···N10 1.90 Å; hydrogen bond O12-H···O15 2.13 Å,0.116
3,C2-C3-N4-C5 -109°; C3-N4-C5-B6 -161°; N4-C5-B6-O7 -104°; C5-B6-O7-H24 4°; C5-B6-O8-H25 -176°; hydrogen bond N10-H···O15 2.08 Å; hydrogen bond O12-H···N4 2.29 Å,0.376
4,C2-C3-N4-C5 -167°; C3-N4-C5-B6 -84°; N4-C5-B6-O7 157°; C5-B6-O7-H24 177°; C5-B6-O8-H25 175°,0.466
5,C2-C3-N4-C5 -167°; C3-N4-C5-B6 -84°; N4-C5-B6-O7 -27°; C5-B6-O7-H24 177°; C5-B6-O8-H25 177°,0.554

N#C[C@@](N)(B(O)O)c1cncnc1

conformer,shape,energy above the lowest (eV)
1,C2-C3-N4-H14 50°; C2-C3-B5-O6 40°; C3-B5-O6-H16 176°; C3-B5-O7-H17 2°; C2-C3-C8-C9 -33°; hydrogen bond O7-H···N4 2.22 Å,0.000
2,C2-C3-N4-H14 -65°; C2-C3-B5-O6 -150°; C3-B5-O6-H16 4°; C3-B5-O7-H17 -7°; C2-C3-C8-C9 -18°; hydrogen bond O6-H···N4 2.25 Å,0.068
3,C2-C3-N4-H14 -81°; C2-C3-B5-O6 -162°; C3-B5-O6-H16 -179°; C3-B5-O7-H17 -7°; C2-C3-C8-C9 171°,0.074
4,C2-C3-N4-H14 159°; C2-C3-B5-O6 34°; C3-B5-O6-H16 175°; C3-B5-O7-H17 -177°; C2-C3-C8-C9 161°,0.259

N#C[C@@H](N)[C@H]1CC[C@H](CCO)C1

conformer,shape,energy above the lowest (eV)
1,C2-C3-N4-H14 61°; C2-C3-C5-C6 -65°; C7-C8-C9-C10 178°; C8-C9-C10-O11 -179°; C9-C10-O11-H26 179°,0.000
2,C2-C3-N4-H14 -58°; C2-C3-C5-C6 -64°; C7-C8-C9-C10 63°; C8-C9-C10-O11 65°; C9-C10-O11-H26 -61°,0.010
3,C2-C3-N4-H14 -57°; C2-C3-C5-C6 -64°; C7-C8-C9-C10 71°; C8-C9-C10-O11 -66°; C9-C10-O11-H26 -64°,0.023
4,C2-C3-N4-H14 59°; C2-C3-C5-C6 52°; C7-C8-C9-C10 179°; C8-C9-C10-O11 179°; C9-C10-O11-H26 61°,0.036
5,C2-C3-N4-H14 -59°; C2-C3-C5-C6 53°; C7-C8-C9-C10 -179°; C8-C9-C10-O11 -63°; C9-C10-O11-H26 69°,0.037

N#C[C@@H](N)N[C@@H]1O[C@@H]2[C@H](O1)[C@@H]2OC(F)(F)F

conformer,shape,energy above the lowest (eV)
1,C2-C3-N4-H18 -63°; C2-C3-N5-C6 52°; C3-N5-C6-O7 36°; C9-C11-O12-C13 90°; C11-O12-C13-F14 -59°,0.000
2,C2-C3-N4-H18 68°; C2-C3-N5-C6 -36°; C3-N5-C6-O7 73°; C9-C11-O12-C13 91°; C11-O12-C13-F14 63°,0.042
3,C2-C3-N4-H18 63°; C2-C3-N5-C6 -54°; C3-N5-C6-O7 -69°; C9-C11-O12-C13 -157°; C11-O12-C13-F14 -178°,0.044
4,C2-C3-N4-H18 63°; C2-C3-N5-C6 139°; C3-N5-C6-O7 61°; C9-C11-O12-C13 89°; C11-O12-C13-F14 -60°,0.049
5,C2-C3-N4-H18 -65°; C2-C3-N5-C6 62°; C3-N5-C6-O7 -177°; C9-C11-O12-C13 -157°; C11-O12-C13-F14 -180°,0.053

N#C[C@@H](N)N[C@@H]1O[C@@H]2[C@H](O1)[C@H]2OC(F)(F)F

conformer,shape,energy above the lowest (eV)
1,C2-C3-N4-H18 -66°; C2-C3-N5-C6 62°; C3-N5-C6-O7 176°; C9-C11-O12-C13 -83°; C11-O12-C13-F14 -174°,0.000
2,C2-C3-N4-H18 54°; C2-C3-N5-C6 63°; C3-N5-C6-O7 176°; C9-C11-O12-C13 152°; C11-O12-C13-F14 -66°,0.002
3,C2-C3-N4-H18 54°; C2-C3-N5-C6 65°; C3-N5-C6-O7 43°; C9-C11-O12-C13 151°; C11-O12-C13-F14 57°,0.010
4,C2-C3-N4-H18 -49°; C2-C3-N5-C6 150°; C3-N5-C6-O7 46°; C9-C11-O12-C13 152°; C11-O12-C13-F14 -65°,0.027
5,C2-C3-N4-H18 -175°; C2-C3-N5-C6 -37°; C3-N5-C6-O7 74°; C9-C11-O12-C13 150°; C11-O12-C13-F14 175°,0.061